Molecules relaxed and distorted: computed positions (Å); atoms in the order of the SMILES, hydrogens last

C=C(C)/C=C/C=N/C(=O)O

Relaxed:
atom,x (Å),y (Å),z (Å)
C1,-2.607,-0.231,2.074
C2,-1.788,-0.621,1.083
C3,-2.000,-1.901,0.332
C4,-0.658,0.223,0.725
C5,0.239,-0.051,-0.242
C6,1.326,0.857,-0.513
N7,2.189,0.611,-1.432
C8,3.198,1.614,-1.565
O9,3.317,2.614,-0.917
O10,4.047,1.293,-2.548
H11,-3.456,-0.832,2.367
H12,-2.439,0.695,2.605
H13,-1.136,-2.557,0.429
H14,-2.145,-1.707,-0.732
H15,-2.876,-2.425,0.707
H16,-0.540,1.141,1.293
H17,0.180,-0.946,-0.844
H18,1.407,1.768,0.083
H19,3.743,0.454,-2.910

165.8 kcal/mol higher:
atom,x (Å),y (Å),z (Å)
C1,-2.511,-0.053,2.027
C2,-1.733,-0.660,1.047
C3,-1.960,-1.831,0.270
C4,-0.706,0.035,0.744
C5,0.095,0.024,-0.126
C6,1.252,0.946,-0.477
N7,2.040,0.396,-1.403
C8,3.285,1.634,-1.652
O9,3.324,2.586,-0.929
O10,4.040,1.096,-2.487
H11,-3.501,-0.688,2.455
H12,-2.442,0.796,2.605
H13,-1.114,-2.456,0.349
H14,-1.984,-1.717,-0.640
H15,-3.004,-2.567,0.749
H16,-0.523,1.292,1.296
H17,0.159,-0.919,-0.798
H18,1.404,1.909,-0.153
H19,3.800,0.352,-2.922

C=CC[C@H](CCl)OC(C)=O

8.5 kcal/mol higher:
atom,x (Å),y (Å),z (Å)
C1,-0.653,1.637,3.059
C2,-0.222,0.508,2.489
C3,-0.706,-0.126,1.237
C4,0.329,-0.086,0.111
C5,0.783,1.324,-0.284
Cl6,-0.613,2.295,-0.887
O7,-0.269,-0.787,-0.983
C8,0.585,-1.236,-1.887
C9,-0.116,-1.965,-3.053
O10,1.753,-1.153,-1.838
H11,-1.474,2.142,2.575
H12,-0.262,2.010,3.958
H13,0.615,-0.022,2.976
H14,-1.640,0.438,0.932
H15,-0.986,-1.142,1.411
H16,1.237,-0.626,0.459
H17,1.203,1.811,0.595
H18,1.472,1.264,-1.092
H19,-0.831,-1.273,-3.493
H20,-0.748,-2.778,-2.597
H21,0.553,-2.331,-3.736

Relaxed:
atom,x (Å),y (Å),z (Å)
C1,-0.667,1.617,3.052
C2,-0.195,0.500,2.500
C3,-0.724,-0.099,1.235
C4,0.314,-0.078,0.125
C5,0.754,1.313,-0.286
Cl6,-0.607,2.313,-0.862
O7,-0.269,-0.778,-0.984
C8,0.592,-1.263,-1.900
C9,-0.143,-1.955,-3.006
O10,1.789,-1.144,-1.819
H11,-1.486,2.160,2.597
H12,-0.251,2.014,3.966
H13,0.632,-0.018,2.977
H14,-1.612,0.437,0.902
H15,-1.005,-1.140,1.400
H16,1.217,-0.609,0.434
H17,1.185,1.826,0.570
H18,1.479,1.262,-1.090
H19,-0.815,-1.250,-3.491
H20,-0.751,-2.759,-2.596
H21,0.569,-2.348,-3.722

N#CCC1=CCCC1

5.7 kcal/mol higher:
atom,x (Å),y (Å),z (Å)
N1,2.695,-1.387,2.315
C2,2.167,-0.473,1.861
C3,1.457,0.618,1.144
C4,0.394,0.129,0.255
C5,-0.012,-1.100,0.032
C6,-1.107,-1.119,-0.950
C7,-1.572,0.354,-1.019
C8,-0.395,1.149,-0.501
H9,2.285,1.206,0.601
H10,1.123,1.299,1.954
H11,0.435,-1.951,0.479
H12,-1.899,-1.839,-0.623
H13,-0.747,-1.503,-1.914
H14,-2.432,0.500,-0.389
H15,-1.918,0.626,-2.017
H16,0.222,1.551,-1.332
H17,-0.704,2.039,0.057

Relaxed:
atom,x (Å),y (Å),z (Å)
N1,2.710,-1.384,2.367
C2,2.185,-0.494,1.850
C3,1.502,0.614,1.184
C4,0.388,0.161,0.290
C5,-0.007,-1.090,0.051
C6,-1.120,-1.140,-0.960
C7,-1.585,0.328,-1.037
C8,-0.396,1.160,-0.523
H9,2.241,1.176,0.609
H10,1.123,1.295,1.948
H11,0.445,-1.970,0.490
H12,-1.924,-1.815,-0.668
H13,-0.739,-1.495,-1.921
H14,-2.432,0.470,-0.367
H15,-1.902,0.619,-2.036
H16,0.222,1.543,-1.341
H17,-0.713,2.022,0.065

Nc1ccc([C@H]2CCC=C2S)cc1

65.4 kcal/mol higher:
atom,x (Å),y (Å),z (Å)
N1,0.720,3.594,-2.427
C2,0.380,2.429,-1.734
C3,1.269,1.864,-0.815
C4,0.696,0.869,-0.297
C5,-0.348,0.151,-0.235
C6,-0.722,-1.074,0.555
C7,0.075,-2.339,0.171
C8,0.207,-3.159,1.464
C9,0.077,-2.108,2.532
C10,-0.443,-0.977,2.044
S11,-0.959,0.389,3.009
C12,-1.230,0.727,-1.144
C13,-0.877,1.846,-1.889
H14,1.711,3.724,-2.552
H15,0.227,3.714,-3.296
H16,2.244,2.313,-0.671
H17,1.610,0.324,0.627
H18,-1.797,-1.247,0.424
H19,-0.395,-2.887,-0.644
H20,1.066,-2.031,-0.164
H21,-0.598,-3.894,1.555
H22,1.148,-3.706,1.515
H23,0.312,-2.277,3.574
H24,-0.789,1.309,2.051
H25,-2.214,0.294,-1.277
H26,-1.583,2.277,-2.587

Relaxed:
atom,x (Å),y (Å),z (Å)
N1,0.720,3.594,-2.427
C2,0.380,2.429,-1.734
C3,1.269,1.864,-0.815
C4,0.907,0.744,-0.083
C5,-0.348,0.151,-0.235
C6,-0.722,-1.074,0.555
C7,0.075,-2.339,0.171
C8,0.207,-3.159,1.464
C9,0.077,-2.108,2.532
C10,-0.443,-0.977,2.044
S11,-0.959,0.389,3.009
C12,-1.230,0.727,-1.144
C13,-0.877,1.846,-1.889
H14,1.711,3.724,-2.552
H15,0.227,3.714,-3.296
H16,2.244,2.313,-0.671
H17,1.610,0.324,0.627
H18,-1.797,-1.247,0.424
H19,-0.395,-2.887,-0.644
H20,1.066,-2.031,-0.164
H21,-0.598,-3.894,1.555
H22,1.148,-3.706,1.515
H23,0.312,-2.277,3.574
H24,-0.789,1.309,2.051
H25,-2.214,0.294,-1.277
H26,-1.583,2.277,-2.587